# Geometry, computed (isolated molecules, Å, at the energy minimum)

34
C13H14N2O4S
O 2.759 -2.091 -1.044
C 0.293 1.010 0.971
H 0.716 2.030 2.797
H -3.443 3.430 0.708
H -3.370 1.806 0.013
H 3.334 0.651 -2.407
O -1.233 0.844 -1.660
H -1.463 -4.722 0.062
S -0.253 -0.181 -1.455
C 2.191 0.045 -0.184
C 0.819 0.314 -0.126
C 3.031 0.548 0.807
C -1.040 -1.590 -0.856
C 1.143 1.499 1.957
N -2.573 -2.895 0.015
C -2.330 -1.619 -0.380
H -3.443 -3.220 0.392
C 2.509 1.282 1.865
H -3.416 2.020 1.775
H 4.090 0.340 0.753
N 3.589 -0.283 -2.140
H 3.168 1.661 2.633
H -1.142 2.825 -0.101
H 0.524 -3.180 -1.002
C 2.823 -0.887 -1.190
O 0.610 -0.549 -2.538
H 3.886 -0.889 -2.887
C -0.478 -2.893 -0.733
O -1.055 1.151 1.097
C -1.459 -3.678 -0.191
H -1.164 3.143 1.650
C -1.531 2.485 0.859
C -3.035 2.429 0.840
H -3.057 -0.833 -0.301

Structure: CCOc1cccc(C(N)=O)c1S(=O)(=O)c1cc[nH]c1

27
C10H13NO3
H -0.416 -1.778 1.989
H -0.305 0.332 1.139
C 1.608 -0.008 -2.200
H 0.862 -3.868 2.475
C 1.090 -0.860 -0.010
H -0.682 3.111 -1.255
H -3.454 0.881 -2.303
C -0.928 2.292 -0.568
H 0.922 -0.813 2.633
C 1.116 -2.935 2.973
H 2.155 -0.087 -3.129
O -3.273 2.135 -0.149
H 2.441 -1.811 -1.367
H 0.647 1.846 -2.738
C 0.754 1.075 -1.985
C -2.363 1.858 -0.910
C 0.228 0.209 0.209
C 1.776 -0.972 -1.224
N -2.537 1.230 -2.092
O -0.919 2.743 0.757
C 0.061 1.174 -0.786
C 0.665 -1.757 2.147
H 0.628 -2.915 3.946
H 2.193 -2.903 3.123
H -1.746 0.831 -2.564
H -1.855 2.830 0.996
O 1.331 -1.842 0.892

Structure: CCOc1cccc([C@H](O)C(N)=O)c1

27
C10H11F3O3
C 1.900 1.307 -1.166
H 1.434 3.782 1.466
H -0.305 2.649 0.675
H -1.453 -4.426 -0.742
C 0.907 1.118 -0.220
C 1.272 -0.775 -2.216
F -0.179 1.365 4.144
F -0.078 3.295 3.179
H -2.970 -3.817 -0.070
F -1.587 1.884 2.601
H -1.077 -2.335 0.571
C 0.268 -0.957 -1.259
C -2.172 -3.610 -0.780
H 2.851 0.481 -2.905
H -2.598 -3.569 -1.780
O 1.691 3.053 0.896
C -1.505 -2.303 -0.435
C 0.651 2.148 0.845
C 0.082 -0.010 -0.261
H 1.397 -1.527 -2.981
C 2.076 0.347 -2.164
H -0.676 -0.136 0.496
O 0.536 1.437 2.106
C -0.307 1.981 2.986
H 2.528 2.183 -1.122
O -0.470 -2.090 -1.386
H -2.218 -1.476 -0.478

Structure: CCOc1cccc([C@H](O)OC(F)(F)F)c1

33
C12H13F3N4O
C 0.735 1.326 3.003
C -0.038 -2.302 -1.680
H -0.872 0.629 -3.947
H -0.529 3.957 3.681
H 0.282 -4.090 0.961
H -1.912 1.327 -1.099
C -0.419 -1.488 -3.880
F 2.013 1.247 2.603
H 0.085 -3.542 -3.433
H 1.857 -1.523 0.408
N -1.187 4.075 1.665
H -0.478 -1.631 -4.950
H 2.544 -3.150 0.521
H 0.032 0.358 0.374
O 0.269 -3.348 -0.894
N -0.099 1.278 -0.023
C 1.738 -2.504 0.863
H -0.536 2.051 -1.913
C -0.833 1.224 -1.269
C -0.046 2.319 2.244
H 1.819 -2.388 1.944
C -0.645 -0.226 -3.326
C 0.395 -3.105 0.516
N -0.263 -1.118 -1.141
C -0.109 -2.549 -3.058
H -0.422 -2.467 0.847
C -0.560 -0.090 -1.953
C -0.426 2.259 0.876
F 0.232 0.083 2.866
H -1.686 4.943 1.649
F 0.750 1.607 4.311
N -1.129 3.331 0.529
C -0.564 3.506 2.706

Structure: CCOc1cccc(CNc2n[nH]cc2C(F)(F)F)n1

32
C12H17NOS
H -1.441 -1.561 3.479
C 1.911 0.256 -0.214
H -0.544 -2.930 2.785
C 2.029 -0.531 -2.465
C -2.089 2.040 -0.313
H -0.126 -2.560 0.150
H 0.626 0.438 -3.796
H -0.849 -1.030 -0.396
H 3.258 -1.283 -0.851
C 0.511 1.164 -1.776
H -1.621 1.226 0.237
H -2.683 -1.306 1.304
C -1.054 2.820 -1.093
C 1.022 0.353 -2.796
H 1.957 1.117 1.727
C -0.084 -1.075 1.739
H -2.391 -3.046 1.108
H 2.455 -1.175 -3.221
H -0.273 3.201 -0.438
C -0.699 -1.686 0.458
C 2.312 0.216 1.231
C -1.024 -1.976 2.565
H -1.512 3.648 -1.627
C 2.488 -0.588 -1.150
O -0.464 2.024 -2.128
S 1.667 -1.245 2.096
H 3.394 0.151 1.339
N 0.934 1.126 -0.523
H -0.361 -0.025 1.842
H -2.839 1.626 -0.986
C -1.922 -2.086 1.312
H -2.587 2.698 0.399

Structure: CCOc1cccc(CSC2CCC2)n1

51
C19H29NOS
C -0.623 -2.039 -3.590
N 1.540 2.732 2.295
H -2.574 2.640 -1.558
C -0.653 1.682 -1.712
H -0.742 0.595 -1.673
O -0.821 -3.347 -0.229
C 2.346 -0.120 -2.223
H -1.166 -2.144 -4.519
H 3.107 -0.374 -2.963
C 1.682 1.479 3.051
H -0.137 -2.200 1.342
H 0.901 -3.563 0.888
H -0.778 1.952 -2.761
C -0.343 -2.620 -1.275
H 0.818 3.199 -1.404
C 0.351 0.710 2.907
H -0.378 -4.062 2.973
C -1.045 -2.744 -2.473
H 2.503 0.903 2.622
H -1.131 2.231 2.525
C -2.389 1.420 0.177
C -0.863 -4.118 2.000
H -3.077 2.003 0.796
C -0.137 -3.242 1.011
C 1.277 1.734 0.069
H 1.128 3.426 2.908
C 0.482 -1.197 -3.525
H -1.970 0.025 1.736
H -2.996 0.669 -0.334
C 0.770 -1.783 -1.204
C 0.770 2.107 -1.325
H -0.858 -5.154 1.667
H 0.521 -0.284 2.489
H 1.944 1.698 4.084
H -0.782 0.021 0.463
H -1.907 -3.394 -2.505
H 2.812 -0.192 -1.242
C -0.501 1.554 1.937
H -0.156 0.574 3.861
C 0.562 2.432 1.237
H 2.327 2.026 0.124
C -1.772 2.334 -0.884
C 1.176 -1.060 -2.328
H -1.896 -3.793 2.106
H -1.409 3.256 -0.427
H 1.239 0.649 0.197
C -1.402 0.684 1.073
H 1.327 -1.678 -0.284
H 0.152 3.380 0.892
S 1.982 1.617 -2.603
H 0.787 -0.623 -4.389

Structure: CCOc1cccc(CS[C@H]2CCCC[C@H]3CCN[C@H]3C2)c1